Bond strengths, computed (gas phase, 298.15 K, ±0.5 kcal/mol)

CC#CCC(N)C#N:

| bond | radicals formed | bond dissociation enthalpy (kcal/mol) |
| --- | --- | --- |
| C-C | [CH3] (methyl radical) + [C]#CCC(N)C#N | 126.4 |
| C-C | [C]#CC + [CH2]C(N)C#N | 125.9 |
| C-C | [CH2]C#CC + N#C[CH]N | 62.9 |
| C-N | CC#CC[CH]C#N + [NH2] (amino radical) | 79.6 |
| C-C | CC#CC[CH]N + [C]#N | 112.2 |
| C-H | [CH2]C#CCC(N)C#N + [H] (hydrogen atom) | 91.5 |
| C-H | CC#C[CH]C(N)C#N + [H] (hydrogen atom) | 90.6 |
| C-H | CC#CC[C](N)C#N + [H] (hydrogen atom) | 83.2 |
| N-H | CC#CCC([NH])C#N + [H] (hydrogen atom) | 103.1 |

CC(=O)C(C)(N)C#N:

| bond | radicals formed | bond dissociation enthalpy (kcal/mol) |
| --- | --- | --- |
| C-C | [CH3] (methyl radical) + CC(N)([C]=O)C#N | 86.4 |
| C-C | C[C]=O (acetyl radical) + C[C](N)C#N | 64.4 |
| C-C | CC(=O)[C](N)C#N + [CH3] (methyl radical) | 61.7 |
| C-N | C[C](C#N)C(C)=O + [NH2] (amino radical) | 70.8 |
| C-C | C[C](N)C(C)=O + [C]#N | 92.9 |
| C-H | [CH2]C(=O)C(C)(N)C#N + [H] (hydrogen atom) | 96.5 |
| C-H | [CH2]C(N)(C#N)C(C)=O + [H] (hydrogen atom) | 102.6 |
| N-H | CC(=O)C(C)([NH])C#N + [H] (hydrogen atom) | 102.1 |

CC(=O)C(N)(C#N)CCc1ccccc1:

| bond | radicals formed | bond dissociation enthalpy (kcal/mol) |
| --- | --- | --- |
| C-C | [CH3] (methyl radical) + N#CC(N)([C]=O)CCc1ccccc1 | 87.3 |
| C-C | C[C]=O (acetyl radical) + N#C[C](N)CCc1ccccc1 | 65.8 |
| C-N | CC(=O)[C](C#N)CCc1ccccc1 + [NH2] (amino radical) | 71.6 |
| C-C | CC(=O)[C](N)CCc1ccccc1 + [C]#N | 92.6 |
| C-C | CC(=O)[C](N)C#N + [CH2]Cc1ccccc1 | 63.0 |
| C-C | [CH2]C(N)(C#N)C(C)=O + [CH2]c1ccccc1 (benzyl radical) | 79.7 |
| C-C | [CH2]CC(N)(C#N)C(C)=O + [c]1ccccc1 (phenyl radical) | 104.0 |
| C-H | [CH2]C(=O)C(N)(C#N)CCc1ccccc1 + [H] (hydrogen atom) | 96.5 |
| N-H | CC(=O)C([NH])(C#N)CCc1ccccc1 + [H] (hydrogen atom) | 102.8 |
| C-H | CC(=O)C(N)(C#N)[CH]Cc1ccccc1 + [H] (hydrogen atom) | 98.7 |
| C-H | CC(=O)C(N)(C#N)C[CH]c1ccccc1 + [H] (hydrogen atom) | 88.1 |
| C-H | CC(=O)C(N)(C#N)CCc1[c]cccc1 + [H] (hydrogen atom) | 113.4 |
| C-H | CC(=O)C(N)(C#N)CCc1c[c]ccc1 + [H] (hydrogen atom) | 112.8 |
| C-H | CC(=O)C(N)(C#N)CCc1cc[c]cc1 + [H] (hydrogen atom) | 113.0 |

CC(=O)C(N)(C#N)Cc1ccco1:

| bond | radicals formed | bond dissociation enthalpy (kcal/mol) |
| --- | --- | --- |
| C-C | [CH3] (methyl radical) + N#CC(N)([C]=O)Cc1ccco1 | 87.1 |
| C-C | C[C]=O (acetyl radical) + N#C[C](N)Cc1ccco1 | 65.2 |
| C-N | CC(=O)[C](C#N)Cc1ccco1 + [NH2] (amino radical) | 73.1 |
| C-C | CC(=O)[C](N)Cc1ccco1 + [C]#N | 93.6 |
| C-C | CC(=O)[C](N)C#N + [CH2]c1ccco1 | 46.8 |
| C-C | [CH2]C(N)(C#N)C(C)=O + [c]1ccco1 | 113.7 |
| C-H | [CH2]C(=O)C(N)(C#N)Cc1ccco1 + [H] (hydrogen atom) | 96.2 |
| N-H | CC(=O)C([NH])(C#N)Cc1ccco1 + [H] (hydrogen atom) | 102.0 |
| C-H | CC(=O)C(N)(C#N)[CH]c1ccco1 + [H] (hydrogen atom) | 88.3 |
| C-H | CC(=O)C(N)(C#N)Cc1[c]cco1 + [H] (hydrogen atom) | 120.6 |
| C-H | CC(=O)C(N)(C#N)Cc1c[c]co1 + [H] (hydrogen atom) | 120.1 |
| C-H | CC(=O)C(N)(C#N)Cc1cc[c]o1 + [H] (hydrogen atom) | 120.2 |